# Bond lengths and angles (calculated, isolated molecules, atoms numbered as in the SMILES, hydrogens last)

## CC(C)c1cc(-c2ccc(F)cc2)no1

bond: length (Å)
C1-C2: 1.529
C2-C3: 1.522
C2-C4: 1.491
C4:C5: 1.356
C5:C6: 1.426
C6-C7: 1.468
C7:C8: 1.394
C8:C9: 1.390
C9:C10: 1.381
C10-F11: 1.342
C10:C12: 1.385
C12:C13: 1.386
C6:N14: 1.312
N14:O15: 1.391
O15:C4: 1.346
C13:C7: 1.398

angle: value (degrees)
C1-C2-C3: 111.3
C1-C2-C4: 110.4
C3-C2-C4: 110.8
C2-C4-C5: 133.9
C2-C4-O15: 116.5
C5-C4-O15: 109.6
C4-C5-C6: 104.1
C5-C6-C7: 128.6
C5-C6-N14: 111.1
C7-C6-N14: 120.3
C6-C7-C8: 120.4
C6-C7-C13: 120.4
C8-C7-C13: 119.1
C7-C8-C9: 120.9

## NC(=O)[C@@H]1C(=O)NC(=O)[C@@H]1O

bond: length (Å)
N1-C2: 1.342
C2=O3: 1.222
C2-C4: 1.521
C4-C5: 1.523
C5=O6: 1.210
C5-N7: 1.372
N7-C8: 1.393
C8=O9: 1.198
C8-C10: 1.529
C10-O11: 1.405
C10-C4: 1.536

angle: value (degrees)
N1-C2-O3: 124.1
N1-C2-C4: 115.7
O3-C2-C4: 120.2
C2-C4-C5: 116.7
C2-C4-C10: 114.0
C5-C4-C10: 104.6
C4-C5-O6: 127.7
C4-C5-N7: 106.8
O6-C5-N7: 125.5
C5-N7-C8: 114.6
N7-C8-O9: 125.2
N7-C8-C10: 106.8
O9-C8-C10: 128.1
C8-C10-O11: 105.1

## CS/C=C/C(=O)OCC1CC1

bond: length (Å)
C1-S2: 1.802
S2-C3: 1.731
C3=C4: 1.340
C4-C5: 1.471
C5=O6: 1.209
C5-O7: 1.346
O7-C8: 1.441
C8-C9: 1.494
C9-C10: 1.504
C10-C11: 1.503
C11-C9: 1.502

angle: value (degrees)
C1-S2-C3: 100.1
S2-C3-C4: 124.3
C3-C4-C5: 119.0
C4-C5-O6: 125.4
C4-C5-O7: 110.4
O6-C5-O7: 124.3
C5-O7-C8: 116.4
O7-C8-C9: 111.2
C8-C9-C10: 117.9
C8-C9-C11: 119.3
C10-C9-C11: 60.0
C9-C10-C11: 59.9
C10-C11-C9: 60.1

## CS/C=C\C(=O)OCC1CC1

bond: length (Å)
C1-S2: 1.807
S2-C3: 1.730
C3=C4: 1.345
C4-C5: 1.462
C5=O6: 1.212
C5-O7: 1.346
O7-C8: 1.441
C8-C9: 1.494
C9-C10: 1.504
C10-C11: 1.502
C11-C9: 1.502

angle: value (degrees)
C1-S2-C3: 98.3
S2-C3-C4: 126.6
C3-C4-C5: 121.5
C4-C5-O6: 124.1
C4-C5-O7: 111.5
O6-C5-O7: 124.4
C5-O7-C8: 116.2
O7-C8-C9: 111.2
C8-C9-C10: 118.0
C8-C9-C11: 119.4
C10-C9-C11: 60.0
C9-C10-C11: 59.9
C10-C11-C9: 60.1

## NC(=O)CC(=O)OC(=O)C[C@@H]1CO1

bond: length (Å)
N1-C2: 1.352
C2=O3: 1.216
C2-C4: 1.521
C4-C5: 1.511
C5=O6: 1.193
C5-O7: 1.373
O7-C8: 1.379
C8=O9: 1.196
C8-C10: 1.497
C10-C11: 1.499
C11-C12: 1.458
C12-O13: 1.433
O13-C11: 1.427

angle: value (degrees)
N1-C2-O3: 122.6
N1-C2-C4: 114.8
O3-C2-C4: 122.6
C2-C4-C5: 112.8
C4-C5-O6: 123.3
C4-C5-O7: 117.6
O6-C5-O7: 118.9
C5-O7-C8: 121.6
O7-C8-O9: 123.0
O7-C8-C10: 110.1
O9-C8-C10: 126.8
C8-C10-C11: 111.6
C10-C11-C12: 121.2
C10-C11-O13: 115.0

## FCOC(=S)Cc1ccc(Cl)cc1

bond: length (Å)
F1-C2: 1.352
C2-O3: 1.416
O3-C4: 1.333
C4=S5: 1.629
C4-C6: 1.505
C6-C7: 1.510
C7:C8: 1.394
C8:C9: 1.389
C9:C10: 1.389
C10-Cl11: 1.731
C10:C12: 1.388
C12:C13: 1.390
C13:C7: 1.392

angle: value (degrees)
F1-C2-O3: 105.0
C2-O3-C4: 117.3
O3-C4-S5: 125.1
O3-C4-C6: 109.9
S5-C4-C6: 124.9
C4-C6-C7: 110.1
C6-C7-C8: 120.0
C6-C7-C13: 120.9
C8-C7-C13: 119.1
C7-C8-C9: 120.8
C8-C9-C10: 119.1
C9-C10-Cl11: 119.4
C9-C10-C12: 121.1
Cl11-C10-C12: 119.4